Calculated isomers of C7H13NO2 (gas phase, 298.15 K, machine-learned potential, ±0.2 kcal/mol)

| isomer | ΔH relative to the lowest isomer listed (kcal/mol) |
| --- | --- |
| C#CC[C@H](O)[C@H](O)CCN | 0.0 |
| C#CC[C@H](O)[C@@H](O)CCN | 1.1 |